## Bracelet cut from silver chloride, Ag32Cl32, calculated

Root-mean-square spreads of the atoms along three axes (Å): as cut 6.2 × 5.9 × 1.3, relaxed 4.8 × 3.3 × 1.8

Energy released: 16.3 eV, ±2%

---

## Dumbbell cut from zinc oxide, Zn12O12, heated, 1.5 ps at each temperature

temperature (K)	bonds left from before heating	pieces	outcome
300	100%	1	bends but holds
700	96%	1	bends but holds
1100	96%	1	bends but holds
1600	89%	1	bends but holds
2200	79%	1	rearranges

Relaxed (Å):
Zn (-8.13, -0.61, 0.50); Zn (-8.15, 2.13, 0.97); O (-6.85, -1.81, 0.50); O (-9.23, 0.79, 0.56); O (-6.72, 3.10, 1.37); Zn (-5.17, -1.32, 0.84); Zn (-5.41, 1.91, 1.39); O (-3.33, -1.94, 0.97); O (-4.42, 0.45, 1.30); Zn (-2.62, -0.14, 1.48); O (-1.06, 0.61, 1.90); Zn (0.57, 0.05, 1.70); O (2.24, -0.46, 1.54); Zn (3.59, 0.43, 0.88); O (4.97, 1.31, 0.24); Zn (5.48, 1.85, -1.54); O (5.78, 1.17, -3.22); O (7.07, 2.69, -0.75); Zn (7.54, 1.11, -3.07); Zn (6.84, 1.42, 0.72); Zn (8.65, 3.27, -1.60); O (8.33, 0.36, 0.98); O (9.20, 1.31, -2.32); Zn (9.02, 0.64, -0.63)

---

## Rocket cut from magnesium oxide, Mg19O19, heated, 1.5 ps at each temperature

temperature (K)  bonds left from before heating  pieces  outcome
300              96%                             1       bends but holds
700              94%                             1       bends but holds
1100             93%                             1       bends but holds
1600             76%                             1       rearranges
2200             69%                             1       loses its order and draws into a ball

Relaxed (Å):
Mg (-3.15, 0.01, -2.29); O (-2.59, -0.63, -0.62); Mg (-2.38, -0.87, 1.55); O (-2.49, 1.12, 1.83); Mg (-2.20, 0.77, 3.80); O (-2.24, -1.25, 3.41); Mg (-1.85, -1.41, 5.33); O (-2.47, 0.56, 5.81); O (-2.05, 1.65, -2.15); Mg (-2.23, 1.36, -0.03); Mg (-3.10, 2.41, -3.54); Mg (-0.77, -1.39, -0.72); O (-0.55, -1.35, 1.10); Mg (-0.14, -1.18, 3.05); O (1.54, -1.83, 3.66); Mg (1.35, -2.25, 5.49); O (-0.45, -2.20, 6.32); O (0.64, -0.27, -1.37); Mg (0.77, 0.24, 0.75); O (0.54, 0.72, 2.56); Mg (0.85, 1.47, 4.31); O (-0.55, 0.05, 4.92); Mg (0.28, -0.42, 6.81); Mg (-0.13, 1.45, -1.64); O (-0.39, 1.95, 0.16); Mg (-0.72, 2.13, 2.13); O (-0.98, 2.50, 4.02); Mg (-1.03, 1.93, 5.88); O (0.75, 1.56, 6.52); Mg (2.63, -0.78, -0.94); O (2.60, -0.29, 0.87); Mg (2.48, -0.27, 2.86); O (2.73, 1.03, 4.31); Mg (2.57, 0.71, 6.15); O (2.11, -1.00, 6.73); Mg (4.99, -2.03, -3.28); O (3.63, -1.41, -2.33); O (6.34, -2.67, -4.40)